Computed tautomeric equilibria (isolated molecules, 298.15 K, ±0.4 kcal/mol)

tautomer A	tautomer B	ΔH (A to B) (kcal/mol)	ΔG (A to B) (kcal/mol)
C=C(O)ONCCO	CC(=O)ONCCO	-26.9	-26.2